# Computed vibrations (isolated molecules, harmonic)

## C#C[C@](C)(CO)n1cnnc1, C7H9N3O

Vibrational wavenumbers, cm⁻¹: 44, 89, 127, 142, 155, 243, 275, 288, 322, 354, 411, 463, 495, 538, 622, 662, 674, 686, 690, 826, 855, 867, 937, 954, 974, 1014, 1059, 1098, 1126, 1176, 1199, 1219, 1235, 1271, 1360, 1368, 1397, 1408, 1422, 1491, 1495, 1506, 1512, 1544, 2179, 3044, 3062, 3120, 3149, 3156, 3278, 3288, 3458, 3828
Zero-point energy: 413.6 kJ/mol
Entropy at 298.15 K (vibrations below 60 cm^-1 counted as 60): 421.9 J/(mol K)
Rotational constants (GHz): 1.582, 1.011, 0.787

## C#Cc1nc(N(C(=O)O)C(=O)Nc2ncno2)ncc1O, C10H6N6O5

Vibrational wavenumbers, cm⁻¹: 22, 36, 44, 60, 86, 97, 104, 123, 136, 161, 214, 241, 253, 318, 344, 363, 382, 402, 420, 426, 448, 479, 487, 497, 601, 636, 647, 657, 681, 698, 724, 733, 738, 762, 770, 778, 796, 807, 833, 861, 901, 927, 938, 965, 972, 1019, 1078, 1120, 1161, 1198, 1207, 1239, 1272, 1278, 1299, 1322, 1386, 1402, 1450, 1457, 1488, 1523, 1562, 1615, 1632, 1664, 1804, 1833, 2169, 3195, 3272, 3394, 3438, 3451, 3757
Zero-point energy: 462.1 kJ/mol
Entropy at 298.15 K (vibrations below 60 cm^-1 counted as 60): 567.2 J/(mol K)
Rotational constants (GHz): 0.742, 0.157, 0.137

## CCCC(=O)c1nc(Br)ns1, C6H7BrN2OS

Vibrational wavenumbers, cm⁻¹: 42, 52, 63, 95, 139, 180, 241, 248, 255, 286, 322, 367, 479, 495, 609, 695, 714, 750, 773, 831, 880, 897, 926, 991, 1068, 1115, 1144, 1237, 1247, 1254, 1330, 1337, 1374, 1420, 1424, 1450, 1499, 1506, 1510, 1517, 1751, 3033, 3038, 3058, 3064, 3093, 3116, 3123
Zero-point energy: 335.2 kJ/mol
Entropy at 298.15 K (vibrations below 60 cm^-1 counted as 60): 459.9 J/(mol K)
Rotational constants (GHz): 1.215, 0.311, 0.249

## C#C[C@H](C=O)/C=C/c1ccc(Cl)cc1, C12H9ClO

Vibrational wavenumbers, cm⁻¹: 21, 44, 52, 81, 94, 137, 161, 196, 258, 281, 321, 360, 408, 414, 457, 470, 501, 518, 618, 643, 659, 665, 717, 726, 817, 838, 860, 868, 924, 964, 982, 983, 1001, 1033, 1057, 1103, 1122, 1126, 1199, 1229, 1236, 1278, 1312, 1328, 1342, 1359, 1403, 1436, 1532, 1614, 1644, 1700, 1783, 2177, 2953, 3067, 3158, 3170, 3182, 3193, 3213, 3214, 3461
Zero-point energy: 446.6 kJ/mol
Entropy at 298.15 K (vibrations below 60 cm^-1 counted as 60): 490.5 J/(mol K)
Rotational constants (GHz): 1.675, 0.216, 0.194